Conformers of C=C[C@H]1CC[C@@H]1[Si](C)(C)C, computed (isolated molecules, atoms numbered as in the SMILES, hydrogens last, ±0.4 kJ/mol)

conformer: shape | relative energy (kJ/mol)
1: C1-C2-C3-C4 131°; C5-C6-Si7-C8 -56° | 0.0
2: C1-C2-C3-C4 -114°; C5-C6-Si7-C8 178° | 1.5
3: C1-C2-C3-C4 -111°; C5-C6-Si7-C8 72° | 6.0
4: C1-C2-C3-C4 -55°; C5-C6-Si7-C8 -174° | 9.2